Reaction enthalpies from bond strengths (calculated, gas phase, 298.15 K, bond dissociation enthalpies in kJ/mol, from a machine-learned potential, ±1.9 kJ/mol):

O=CC1CN1 + CCl → CC1NC1C=O + Cl; broken C-H in O=CC1CN1 438.8, C-Cl in CCl 349.7; formed C-C in CC1NC1C=O 406.5, H-Cl in Cl 431.1; ΔH 788.5 - 837.6 = -49.1 kJ/mol

O=[N+]([O-])C1CN1 + ClCl → O=[N+]([O-])C1NC1Cl + Cl; broken C-H in O=[N+]([O-])C1CN1 440.9, Cl-Cl in ClCl 242.0; formed C-Cl in O=[N+]([O-])C1NC1Cl 364.6, H-Cl in Cl 431.1; ΔH 682.9 - 795.7 = -112.8 kJ/mol